Computed geometry (isolated molecules, Å, at the energy minimum)

**C#Cc1c(OC)nn(C(F)(F)F)c1C=O, C8H5F3N2O2**

20
C8H5F3N2O2
C 0.2296 -0.8258 0.8737
C 2.1446 0.8022 0.9390
H -1.4988 2.4519 -1.8713
C 3.1883 1.2437 1.3524
N -0.9671 0.0992 -0.8097
C -0.5233 2.2577 -2.3120
C -1.9376 -1.8900 0.1420
C 0.9195 0.2949 0.4464
C 0.6398 -1.7357 1.9516
O 0.4207 1.9099 -1.2957
H -0.6115 1.4516 -3.0373
O 0.0195 -2.7078 2.3111
F -2.5279 -1.8953 1.3274
H -0.1290 3.1520 -2.7792
C 0.1163 0.8192 -0.6017
H 4.1069 1.6331 1.7160
H 1.5929 -1.4419 2.4162
F -1.4552 -3.1011 -0.0909
N -0.8911 -0.9084 0.0989
F -2.8365 -1.6091 -0.7769

Rotational constants (GHz): 0.841, 0.518, 0.340

**C#Cc1c(Oc2cc(C(F)F)ncn2)cc(C=O)c2nccnc12, C16H8F2N4O2**

32
C16H8F2N4O2
C -2.3664 -0.2440 -2.0974
N 0.5952 2.3264 2.5662
C 2.3330 1.8774 0.9425
H 2.5107 -0.7133 -1.2479
N -1.2201 -0.2684 -1.4076
H 3.0651 4.5992 2.5656
C 4.1264 1.3457 -0.7671
F -4.7443 -3.5227 -1.1736
C 2.1283 -0.0749 -0.4639
H -2.6570 0.7151 -2.5029
H -2.8116 -0.5979 2.7260
O 0.2793 -1.5522 -0.2188
C 2.5191 3.7147 2.2629
C -0.8418 0.0356 1.7959
C 2.8403 1.0386 -0.0862
N 3.0377 2.9840 1.3079
H -4.1501 -3.5508 -3.0717
F -3.1019 -4.7695 -1.8871
N -3.1725 -1.2660 -2.3372
C -1.6206 -2.6031 -1.0990
C -2.7794 -2.4408 -1.8223
H -1.3094 -3.5514 -0.6924
O 4.5864 0.6336 -1.6321
C -3.7284 -3.5825 -2.0699
C 1.1087 1.5516 1.5746
C 0.9147 -0.3837 0.1586
C -0.8719 -1.4396 -0.9183
H 4.6361 2.2587 -0.4392
C 1.2945 3.3841 2.8939
H 0.9021 4.0151 3.6812
C -1.8903 -0.3081 2.2838
C 0.3881 0.3893 1.1755

Rotational constants (GHz): 0.518, 0.123, 0.107

**C#Cc1c(Oc2cccc3nsnc23)cc(C(=O)OC)nc1S, C15H9N3O3S2**

32
C15H9N3O3S2
C -1.1251 0.6284 -1.9340
C 0.5901 -0.0044 0.1905
H -1.1141 5.6644 0.5830
H -0.0184 1.2453 -3.6180
C -0.2948 3.5588 0.7878
H 0.4890 -0.8014 -0.5293
S 1.2073 3.1257 3.3441
O -0.6222 1.6223 -1.1298
H 2.2344 -3.7798 2.9580
C -2.1119 -0.2709 -1.4430
C -0.7282 4.6800 0.6806
C -2.2875 -1.3019 -3.6889
H -1.0194 -0.4294 -5.1475
H -2.7300 -2.0335 -4.3470
C 0.2344 2.2508 0.9565
C 1.2779 -0.2270 1.3732
C 1.8438 -1.5997 1.5844
N -3.6011 -2.0146 -1.7247
N 1.4681 0.6904 2.3235
C 3.0245 -3.0338 2.9693
H 3.4957 -2.9850 3.9436
N -2.5967 -0.3238 -0.1937
C 0.9604 1.8988 2.1102
H 1.8814 2.2817 4.1333
O 1.7244 -2.4850 0.7713
S -3.6773 -1.5160 -0.1989
C -2.6838 -1.2379 -2.3284
C -0.7592 0.5534 -3.2445
C -1.3441 -0.4114 -4.1175
O 2.4776 -1.7294 2.7455
H 3.7524 -3.2739 2.1990
C 0.0526 1.2587 -0.0084

Rotational constants (GHz): 0.286, 0.165, 0.127

**C#Cc1c(S(=O)(=O)NC2(C=O)CCNCC2)noc1CCO, C13H17N3O5S**

39
C13H17N3O5S
O -2.0351 -1.7611 -2.1490
O -0.7250 -2.1303 -0.0664
C -0.5738 1.0439 2.9550
H -3.6706 -1.0572 1.9663
H -2.0501 -1.7382 1.8969
C -2.6138 -0.8345 2.1299
C -3.1094 1.4241 1.2045
H 2.4134 -4.2069 -2.6678
C -2.3536 -0.4389 3.5841
N -2.3049 -0.2542 -0.2456
H 5.2274 0.7070 -2.7162
H -3.1642 1.9246 2.1813
C 2.0722 -3.2082 -2.5528
S -1.3353 -1.2615 -1.0171
H -0.0481 -0.0882 1.2169
O 1.0595 1.4554 -2.3271
N -0.9794 -0.0335 3.8456
H -0.4766 1.5784 0.8467
C 4.2677 0.5381 -2.2223
C 1.6633 -2.0823 -2.4144
N -0.1133 1.0201 -1.7176
H -0.3649 -0.8279 3.7105
H 4.2765 -0.4632 -1.7963
C -0.0195 -0.2808 -1.6819
C -0.7380 0.7200 1.4672
C 1.8200 0.3954 -2.6398
H -2.9147 0.3030 -0.8337
O -3.7790 1.8115 0.2777
H -2.6010 -1.2777 4.2332
H 4.1323 2.3223 -1.4545
H 3.3161 -0.0893 -4.0420
H 0.4697 1.2866 3.1504
C 1.1943 -0.7559 -2.2595
H -3.0024 0.3873 3.8849
H 3.1439 1.6362 -3.7101
H -1.1535 1.9295 3.2253
C 3.1458 0.6456 -3.2540
O 4.0842 1.4198 -1.1331
C -2.1603 0.2409 1.1249

Rotational constants (GHz): 0.413, 0.172, 0.157

**C#Cc1c(S(C)(=O)=O)ccc2cc3nn[nH]c3nc12, C12H8N4O2S**

27
C12H8N4O2S
C -1.1276 2.7003 -0.7692
C -0.2720 -2.0489 0.1567
H 3.1304 1.0309 -0.3238
C -2.8161 1.0231 -0.4998
H -1.0846 -4.1330 0.5307
H 1.5402 2.8889 -0.7325
S 2.8278 -1.7010 0.1598
O 2.5519 -2.8057 -0.7042
C 2.0635 0.8680 -0.3223
O 4.0962 -1.0356 0.0937
N -4.1739 1.0516 -0.5423
C 1.5860 -0.4432 -0.0902
C 2.5779 -2.2102 1.8302
H 3.3361 -2.9684 2.0158
H 1.5815 -2.6297 1.9303
H -4.8327 0.3034 -0.4227
C -0.7088 -3.1533 0.3674
N -4.6165 2.3101 -0.7900
H 2.7270 -1.3548 2.4827
N -2.0215 0.0021 -0.2838
C -0.2174 1.6501 -0.5447
C -2.4598 2.3673 -0.7429
C -0.7078 0.3240 -0.3073
C 0.2355 -0.7379 -0.0803
C 1.1828 1.8849 -0.5478
H -0.7825 3.7084 -0.9510
N -3.6155 3.1086 -0.9124

Rotational constants (GHz): 0.941, 0.204, 0.174

**C#Cc1c(S(C)(=O)=O)coc1NC(=O)CC(C)(C)C, C13H17NO4S**

36
C13H17NO4S
H -2.0887 -4.4685 -0.0770
H -2.1478 2.1536 -1.3619
O -1.1481 0.6454 1.3234
C 0.5769 2.2310 -1.7815
H 3.2716 -0.2069 0.6505
H 1.7034 -3.1615 2.4811
O -2.0188 -2.4332 -0.5035
N -1.3910 -0.1880 -0.7734
H -0.0026 3.6701 1.3061
C -0.1815 -3.3936 0.2978
H 1.9328 -4.8801 2.9160
C -1.0485 -1.4786 -0.4243
H 0.3184 -4.1271 3.0991
S 0.8727 -4.6566 0.8746
C -0.6302 4.3510 -1.2803
H 0.8745 2.1855 0.9525
C -1.3540 0.8487 0.1489
C -1.4717 -3.5897 -0.0652
O 2.0871 -4.6161 0.1213
C 2.3572 -0.7198 0.4813
C 1.2371 -4.1432 2.5205
H 0.0060 2.0803 -2.7009
H 0.2668 4.9299 -1.5025
H -2.1439 2.7875 0.2880
O 0.0856 -5.8527 0.9250
C 1.3228 -1.3071 0.2810
H 1.4647 2.8108 -2.0361
H -1.2213 4.9091 -0.5532
H -1.2123 4.2642 -2.1993
H -1.5612 0.0266 -1.7407
C -1.5642 2.2209 -0.4403
C 0.1114 -2.0042 0.0577
C 0.5710 3.1466 0.5407
C -0.2499 2.9760 -0.7353
H 0.9088 1.2591 -1.4157
H 1.4668 3.7309 0.3254

Rotational constants (GHz): 0.842, 0.170, 0.157